**Bond dissociation enthalpies, computed (isolated molecules, 298.15 K, some bonds left out, ±0.02 eV)**

CCC#CCC(N)=O

bond  radicals formed                          bond dissociation enthalpy (eV)
C-C   methyl radical, [CH3] + [CH2]C#CCC(N)=O  3.415
C-C   ethyl radical, [CH2]C + [C]#CCC(N)=O     5.405
C-C   [C]#CCC + [CH2]C(N)=O                    5.276
C-C   [CH2]C#CCC + N[C]=O                      3.319
C-N   CCC#CC[C]=O + amino radical, [NH2]       4.384
C-H   [CH2]CC#CCC(N)=O + hydrogen atom, [H]    4.435
C-H   C[CH]C#CCC(N)=O + hydrogen atom, [H]     3.836
N-H   CCC#CCC([NH])=O + hydrogen atom, [H]     4.962

CP(C)C=CC=CC=O

bond  radicals formed                          bond dissociation enthalpy (eV)
C-P   methyl radical, [CH3] + C[P]C=CC=CC=O    2.917
C-P   C[P]C + [CH]=CC=CC=O                     3.713
C-C   [CH]=CP(C)C + [CH]=CC=O                  5.077
C-C   [CH]=CC=CP(C)C + formyl radical, [CH]=O  4.282
C-H   [CH2]P(C)C=CC=CC=O + hydrogen atom, [H]  4.276
C-H   CP(C)[C]=CC=CC=O + hydrogen atom, [H]    4.431
C-H   CP(C)C=[C]C=CC=O + hydrogen atom, [H]    4.184
C-H   CP(C)C=C[C]=CC=O + hydrogen atom, [H]    4.384
C-H   CP(C)C=CC=[C]C=O + hydrogen atom, [H]    4.923
C-H   CP(C)C=CC=C[C]=O + hydrogen atom, [H]    3.922

OC1CCC(Br)CC1

bond  radicals formed                         bond dissociation enthalpy (eV)
C-O   hydroxyl radical, [OH] + BrC1CC[CH]CC1  4.164
C-Br  OC1CC[CH]CC1 + bromine atom, [Br]       3.134
O-H   [O]C1CCC(Br)CC1 + hydrogen atom, [H]    4.592
C-H   O[C]1CCC(Br)CC1 + hydrogen atom, [H]    4.095
C-H   OC1[CH]CC(Br)CC1 + hydrogen atom, [H]   4.343
C-H   OC1C[CH]C(Br)CC1 + hydrogen atom, [H]   4.181
C-H   OC1CC[C](Br)CC1 + hydrogen atom, [H]    4.245

C=COCC(=C)C=C

bond  radicals formed                        bond dissociation enthalpy (eV)
C-O   vinyl radical, [CH]=C + C=CC(=C)C[O]   4.369
C-O   C=C[O] + [CH2]C(=C)C=C                 2.319
C-C   [CH2]OC=C + C=[C]C=C                   3.885
C-C   C=[C]COC=C + vinyl radical, [CH]=C     4.961
C-H   [CH]=COCC(=C)C=C + hydrogen atom, [H]  4.895
C-H   C=[C]OCC(=C)C=C + hydrogen atom, [H]   4.766
C-H   C=CO[CH]C(=C)C=C + hydrogen atom, [H]  3.740
C-H   [CH]=C(C=C)COC=C + hydrogen atom, [H]  4.912
C-H   C=[C]C(=C)COC=C + hydrogen atom, [H]   4.455
C-H   [CH]=CC(=C)COC=C + hydrogen atom, [H]  4.801